# Conformers of C=C[C@@H](C#N)CBr, computed (gas phase, atoms numbered as in the SMILES, hydrogens last, ±0.4 kJ/mol)

conformer: shape, ΔE (kJ/mol)
- 1: C1-C2-C3-C4 -3°; C2-C3-C6-Br7 65°, 0.0
- 2: C1-C2-C3-C4 -6°; C2-C3-C6-Br7 171°, 1.4
- 3: C1-C2-C3-C4 124°; C2-C3-C6-Br7 67°, 3.3
- 4: C1-C2-C3-C4 -1°; C2-C3-C6-Br7 -63°, 3.5
- 5: C1-C2-C3-C4 125°; C2-C3-C6-Br7 176°, 4.3